**Geometry and vibrations, computed (gas phase, Å, at the energy minimum)**

Cn1cc(CN)cc1S[C@@H]1CNc2cc[nH]c2C1, C13H18N4S:

36
C13H18N4S
H -2.8301 0.6024 -1.7100
H -0.5538 -0.0358 -1.2924
C 2.1677 -1.1068 -1.0835
H 1.8691 -3.7171 0.9106
H 2.2709 -3.3646 -2.8647
H 1.5590 -2.2706 2.9749
C -2.2542 2.7061 0.6696
C 2.7991 -3.4993 -1.9203
S 1.4182 1.0888 0.5178
H -0.1911 3.3009 0.5584
N -3.1113 3.6668 1.1570
H 1.3240 -0.5273 2.7555
N 4.2355 -3.4445 -2.2120
H -0.6484 2.5789 2.0976
H 2.3739 -0.5298 -1.9702
C -4.3561 3.4851 0.6201
C -2.9775 1.9054 -0.1787
C 2.3021 -2.5079 -0.9131
H -2.8601 4.3937 1.7985
N 1.5862 -1.6114 1.0097
H -5.1710 4.1397 0.8708
N -2.4145 0.7793 -0.8081
C 1.9261 -2.7778 0.3857
C -0.9612 0.8936 -0.8967
H -0.6460 1.7213 -1.5468
H 0.0023 -1.6524 2.3922
C -0.8168 2.5290 1.0194
H 4.4704 -2.5256 -2.5658
H 4.7521 -3.5436 -1.3467
C -4.3128 2.3933 -0.2148
C 1.7210 -0.5742 0.1103
C 1.0826 -1.5108 2.3608
H -5.1391 1.9934 -0.7766
C -0.3999 1.1493 0.4976
H 2.5678 -4.5079 -1.5764
H -0.7840 0.3805 1.1701

Vibrational wavenumbers, cm⁻¹: 25, 26, 36, 49, 89, 111, 116, 162, 171, 188, 207, 227, 252, 265, 295, 325, 355, 375, 393, 406, 438, 461, 497, 530, 609, 622, 630, 642, 675, 684, 706, 719, 754, 758, 775, 826, 832, 864, 880, 912, 913, 922, 927, 1008, 1051, 1067, 1078, 1092, 1097, 1106, 1117, 1132, 1140, 1155, 1172, 1175, 1210, 1215, 1235, 1251, 1294, 1298, 1328, 1363, 1367, 1373, 1384, 1398, 1407, 1435, 1440, 1450, 1477, 1492, 1493, 1497, 1504, 1506, 1510, 1527, 1552, 1602, 1659, 1667, 2971, 3003, 3042, 3048, 3051, 3068, 3092, 3098, 3119, 3151, 3237, 3241, 3248, 3275, 3491, 3568, 3573, 3694
Zero-point energy: 190.1 kcal/mol
Entropy at 298.15 K (vibrations below 60 cm^-1 counted as 60): 563.5 J/(mol K)
Rotational constants (GHz): 0.986, 0.166, 0.158

C=C[C@@H]1CC[C@H](OC(C)=O)C[C@@H]1Br, C10H15BrO2:

28
C10H15BrO2
H -2.1387 -0.3395 -1.7098
H -0.5531 -0.0308 -2.3987
H -3.9881 2.3389 0.9130
H -0.4269 -1.9431 -0.8441
O 1.4870 -1.2321 0.9438
H 1.9134 1.3323 0.5805
C -0.4866 -0.9304 -0.4487
H 0.8196 1.8963 -1.5522
H -3.6003 2.7702 -0.8413
C -2.1595 1.6088 0.1651
C -1.1991 1.4591 -0.9777
H 0.3563 1.0431 1.3433
C 0.9080 -0.4388 -0.1093
H 1.9664 -3.0601 2.6001
H -1.9038 1.1319 1.1045
C 2.0389 -2.4021 0.5662
H -1.0790 -0.9639 0.4684
C -3.3108 2.2714 0.0742
Br 0.2835 3.7443 -0.0347
H 1.5476 -0.5254 -0.9898
C 0.8949 0.9944 0.3960
C 0.2289 1.8870 -0.6374
H -1.5539 2.0879 -1.7967
H 3.5688 -2.6361 2.0121
C -1.1318 0.0012 -1.4713
C 2.6308 -3.1194 1.7426
O 2.0637 -2.7936 -0.5723
H 2.8239 -4.1516 1.4740

Vibrational wavenumbers, cm⁻¹: 42, 48, 57, 68, 81, 109, 155, 179, 224, 260, 279, 288, 342, 364, 408, 465, 474, 520, 611, 620, 664, 691, 745, 826, 845, 902, 916, 942, 949, 966, 986, 1016, 1020, 1054, 1070, 1071, 1083, 1106, 1142, 1162, 1195, 1225, 1249, 1272, 1282, 1308, 1318, 1330, 1341, 1356, 1373, 1386, 1394, 1406, 1421, 1471, 1481, 1489, 1493, 1498, 1513, 1692, 1796, 3029, 3046, 3056, 3059, 3066, 3066, 3086, 3095, 3111, 3117, 3143, 3144, 3159, 3182, 3238
Zero-point energy: 148.2 kcal/mol
Entropy at 298.15 K (vibrations below 60 cm^-1 counted as 60): 505.2 J/(mol K)
Rotational constants (GHz): 1.022, 0.290, 0.249

CC(=O)[C@@H](C)c1ncc(C(C)(F)F)n1C(=O)NN, C10H14F2N4O2:

32
C10H14F2N4O2
H -0.9489 1.2410 -1.6048
O -0.5907 -1.9028 -1.8941
H 1.0167 2.9327 2.0386
H 3.3328 0.4681 -0.0162
N -1.2312 0.3000 -3.4218
H -2.2638 -4.4417 0.4577
C -1.3948 -3.7882 0.4814
H -0.2655 -1.2697 3.1581
N -0.3073 -0.5922 -0.0123
H -0.4867 -0.2260 -3.8659
C -0.7816 -1.3693 1.0344
C -1.8410 -2.4207 0.9168
H 1.9567 3.9238 0.9344
C -0.1333 -0.9273 2.1478
F -2.8191 -1.9667 0.0754
N -0.9715 0.3262 -2.0439
F -2.4193 -2.5260 2.1510
C 0.6268 0.2590 0.5356
H -0.9425 -3.7267 -0.5028
O -0.4104 2.8252 -0.6977
C 2.8234 1.3979 0.2281
C 0.5649 2.6056 -0.0047
C 1.3698 1.3186 -0.2215
C -0.6326 -0.7989 -1.3998
H -2.0753 -0.2431 -3.5639
H 2.8904 1.5421 1.3029
N 0.7456 0.0798 1.8278
H 0.2401 4.3162 1.2108
H 3.3367 2.2138 -0.2788
H 1.3191 1.1036 -1.2880
C 0.9638 3.5136 1.1167
H -0.6713 -4.1678 1.1986

Vibrational wavenumbers, cm⁻¹: 42, 54, 68, 78, 87, 95, 124, 142, 144, 153, 191, 206, 227, 239, 254, 260, 281, 298, 307, 331, 386, 396, 418, 480, 495, 520, 545, 572, 602, 669, 689, 698, 721, 751, 787, 814, 873, 880, 929, 961, 966, 974, 994, 1019, 1066, 1088, 1114, 1149, 1168, 1185, 1195, 1215, 1251, 1263, 1274, 1320, 1336, 1346, 1366, 1398, 1412, 1419, 1422, 1441, 1470, 1481, 1488, 1503, 1504, 1511, 1531, 1582, 1612, 1707, 1748, 1785, 3046, 3053, 3067, 3092, 3119, 3130, 3153, 3154, 3171, 3182, 3274, 3450, 3477, 3548
Zero-point energy: 157.2 kcal/mol
Entropy at 298.15 K (vibrations below 60 cm^-1 counted as 60): 578.4 J/(mol K)
Rotational constants (GHz): 0.621, 0.326, 0.258

C=Cc1ncc(N(C)C)cn1, C8H11N3:

22
C8H11N3
H -1.1957 -1.4965 -0.7251
N -1.5077 1.2056 -0.6749
H 3.2677 -1.1814 2.2263
H -2.8502 -0.2880 -1.2775
C -2.3117 0.5606 -1.6946
H -1.0978 3.1126 0.0903
H -3.0482 1.2723 -2.0562
C 2.5291 -1.7796 1.7108
C 1.4626 -1.0093 1.0612
H 3.4240 -3.6242 2.1771
C -1.2616 2.6210 -0.8668
C -0.4864 0.4608 -0.1114
C -0.4416 -0.9417 -0.1840
C 2.6121 -3.1118 1.6835
H -0.3953 2.8161 -1.5101
H 1.8686 -3.6999 1.1651
H 0.6692 2.1111 0.6918
C 0.5787 1.0386 0.5918
N 0.5062 -1.6656 0.3930
N 1.5342 0.3213 1.1748
H -1.7147 0.2098 -2.5447
H -2.1413 3.0682 -1.3207

Vibrational wavenumbers, cm⁻¹: 59, 70, 123, 162, 170, 211, 220, 293, 357, 381, 424, 452, 495, 523, 564, 651, 652, 714, 833, 842, 917, 949, 954, 966, 1024, 1043, 1050, 1086, 1133, 1160, 1206, 1215, 1274, 1290, 1320, 1339, 1382, 1436, 1446, 1455, 1483, 1495, 1498, 1515, 1516, 1537, 1576, 1630, 1680, 2986, 2991, 3092, 3092, 3138, 3146, 3159, 3188, 3194, 3194, 3256
Zero-point energy: 114.7 kcal/mol
Entropy at 298.15 K (vibrations below 60 cm^-1 counted as 60): 423.9 J/(mol K)
Rotational constants (GHz): 3.327, 0.615, 0.524

C[C@@H]1CCC[C@@](O)([C@@H](CC(N)=O)C(=O)[C@@]2(C#N)CCC[C@H](O)C2)S1, C17H26N2O4S:

50
C17H26N2O4S
N 0.7788 -0.5019 -3.9013
H 1.6458 1.5307 -2.1620
O 2.1553 -0.3198 0.0535
C -0.6825 -1.9990 -1.0651
H 2.2443 -4.2569 -0.0434
C 0.1296 -4.3097 -0.5085
C 1.0496 1.8452 1.6707
S -1.2728 0.3518 1.5483
H 1.5896 0.9224 1.8617
C -0.8549 -3.4791 -1.3403
C -1.5374 1.1126 3.1841
H 0.0677 3.3936 2.8033
H 0.7706 1.9007 -4.1893
C 0.7315 -1.5020 -1.4770
H -0.6653 2.7920 -4.4695
N 0.0789 2.5424 -3.8407
O -1.3312 2.8779 -2.1105
C 0.6185 2.4724 2.9924
H 0.3706 0.6082 4.0250
C 0.7236 -0.9825 -2.8496
C 1.1262 -0.2931 -0.5731
H -0.8169 -1.8282 0.0045
H -1.2316 2.8059 -0.3098
C 1.4304 -3.5544 -0.2169
H -1.9660 0.2869 3.7559
H 1.8098 -3.1736 -2.3012
C -0.2144 1.5107 3.8325
C 0.8192 1.9555 -1.5966
H 1.3276 -2.9674 0.6981
C -0.2480 2.4892 -2.5321
H 1.7263 2.5222 1.1436
H 2.7601 -2.1616 -1.2057
O -0.6565 -3.6431 -2.7426
H -2.7507 2.6020 4.1501
H -3.4848 1.9116 2.6950
H -1.4522 -1.4335 -1.5868
H -0.7968 -4.5658 -2.9637
H -1.8797 -3.7598 -1.0840
H 1.2073 2.8046 -1.0336
H -2.1799 3.0802 2.5403
H -0.7503 0.6067 -1.0377
H 1.5132 2.7456 3.5534
H -0.4389 1.9660 4.8006
C 1.7872 -2.6202 -1.3645
C -2.5495 2.2505 3.1361
C -0.1374 1.5677 0.7553
O -0.7617 2.8059 0.5449
H 0.3410 -5.2315 -1.0554
H -0.3500 -4.6009 0.4271
C 0.2066 0.9230 -0.6158

Vibrational wavenumbers, cm⁻¹: 19, 32, 46, 63, 72, 84, 92, 111, 119, 141, 147, 156, 173, 185, 204, 219, 227, 248, 275, 276, 285, 299, 319, 328, 356, 361, 366, 388, 401, 418, 447, 451, 459, 480, 496, 513, 533, 548, 566, 592, 602, 610, 649, 675, 686, 720, 723, 746, 786, 820, 825, 841, 850, 875, 890, 908, 919, 932, 942, 967, 969, 975, 1002, 1021, 1033, 1035, 1042, 1061, 1070, 1088, 1101, 1123, 1130, 1136, 1138, 1160, 1171, 1176, 1199, 1214, 1229, 1237, 1243, 1253, 1288, 1294, 1297, 1311, 1324, 1341, 1355, 1360, 1365, 1373, 1376, 1384, 1389, 1394, 1398, 1398, 1414, 1433, 1440, 1466, 1475, 1480, 1482, 1483, 1486, 1488, 1496, 1500, 1512, 1518, 1646, 1738, 1778, 2274, 3021, 3024, 3034, 3038, 3040, 3044, 3048, 3053, 3054, 3059, 3068, 3073, 3079, 3083, 3100, 3101, 3113, 3118, 3124, 3134, 3139, 3151, 3533, 3574, 3698, 3843
Zero-point energy: 266.4 kcal/mol
Entropy at 298.15 K (vibrations below 60 cm^-1 counted as 60): 680.2 J/(mol K)
Rotational constants (GHz): 0.300, 0.182, 0.140